**Calculated bonds broken and formed (isolated molecules, 298.15 K, bond dissociation enthalpies in kJ/mol, ±2 kJ/mol)**

CCC1CCC=C1CC(C)=O + hydrogen sulfide, S -> CCC1CCC=C1S + acetone, CC(C)=O; broken C-C in CCC1CCC=C1CC(C)=O 417.1, S-H in hydrogen sulfide, S 380.5; formed C-S in CCC1CCC=C1S 380.8, C-H in acetone, CC(C)=O 403.2; ΔH 797.6 - 784.0 = 13.6 kJ/mol